Conformers, calculated (isolated molecules, atoms numbered as in the SMILES, hydrogens last, machine-learned potential, ±0.1 kcal/mol)

CN(COc1ccccc1)C(F)F:

| conformer | shape | energy above the lowest (kcal/mol) |
| --- | --- | --- |
| 1 | C1-N2-C3-O4 -65°; N2-C3-O4-C5 177°; C3-O4-C5-C6 2°; C1-N2-C11-F12 -66° | 0.00 |
| 2 | C1-N2-C3-O4 -167°; N2-C3-O4-C5 77°; C3-O4-C5-C6 -9°; C1-N2-C11-F12 -55° | 1.02 |
| 3 | C1-N2-C3-O4 -63°; N2-C3-O4-C5 179°; C3-O4-C5-C6 0°; C1-N2-C11-F12 -177° | 1.40 |
| 4 | C1-N2-C3-O4 64°; N2-C3-O4-C5 -174°; C3-O4-C5-C6 -93°; C1-N2-C11-F12 -51° | 2.06 |
| 5 | C1-N2-C3-O4 165°; N2-C3-O4-C5 176°; C3-O4-C5-C6 8°; C1-N2-C11-F12 -62° | 2.45 |

CN(COc1nc[nH]n1)c1cccc(C#N)c1:

| conformer | shape | energy above the lowest (kcal/mol) |
| --- | --- | --- |
| 1 | C1-N2-C3-O4 -114°; N2-C3-O4-C5 69°; C3-O4-C5-N6 17°; C1-N2-C10-C11 176° | 0.00 |
| 2 | C1-N2-C3-O4 -70°; N2-C3-O4-C5 -98°; C3-O4-C5-N6 -34°; C1-N2-C10-C11 -9° | 0.76 |
| 3 | C1-N2-C3-O4 -81°; N2-C3-O4-C5 -179°; C3-O4-C5-N6 -180°; C1-N2-C10-C11 159° | 0.93 |
| 4 | C1-N2-C3-O4 -79°; N2-C3-O4-C5 -178°; C3-O4-C5-N6 180°; C1-N2-C10-C11 -24° | 1.03 |
| 5 | C1-N2-C3-O4 -81°; N2-C3-O4-C5 -176°; C3-O4-C5-N6 -2°; C1-N2-C10-C11 -21° | 1.45 |

CN(COc1nnno1)[C@H]1CCC[C@H]2OC[C@H](CCO)CC[C@@H]2C1:

| conformer | shape | energy above the lowest (kcal/mol) |
| --- | --- | --- |
| 1 | C1-N2-C3-O4 62°; N2-C3-O4-C5 159°; C3-O4-C5-N6 -4°; C1-N2-C10-C11 151°; C16-C17-C18-C19 59° | 0.00 |
| 2 | C1-N2-C3-O4 67°; N2-C3-O4-C5 162°; C3-O4-C5-N6 0°; C1-N2-C10-C11 61°; C16-C17-C18-C19 -78° | 2.32 |
| 3 | C1-N2-C3-O4 -67°; N2-C3-O4-C5 -166°; C3-O4-C5-N6 0°; C1-N2-C10-C11 -179°; C16-C17-C18-C19 62° | 3.03 |
| 4 | C1-N2-C3-O4 -67°; N2-C3-O4-C5 179°; C3-O4-C5-N6 1°; C1-N2-C10-C11 179°; C16-C17-C18-C19 -72° | 3.63 |
| 5 | C1-N2-C3-O4 -70°; N2-C3-O4-C5 -172°; C3-O4-C5-N6 -2°; C1-N2-C10-C11 -79°; C16-C17-C18-C19 61° | 4.55 |